Calculated conformers (isolated molecules, atoms numbered as in the SMILES, hydrogens last, ±0.004 eV)

FC(F)(F)OCNc1ccc2c[nH]c(Cl)c2c1

conformer  shape                                                                    energy above the lowest (eV)
1          F1-C2-O5-C6 -174°; C2-O5-C6-N7 89°; O5-C6-N7-C8 65°; C6-N7-C8-C9 -179°   0.000
2          F1-C2-O5-C6 -56°; C2-O5-C6-N7 -165°; O5-C6-N7-C8 69°; C6-N7-C8-C9 -177°  0.021
3          F1-C2-O5-C6 -54°; C2-O5-C6-N7 88°; O5-C6-N7-C8 62°; C6-N7-C8-C9 18°      0.061
4          F1-C2-O5-C6 -177°; C2-O5-C6-N7 -167°; O5-C6-N7-C8 66°; C6-N7-C8-C9 17°   0.077

FC(F)(F)OCNc1cnon1

conformer  shape                                                                     energy above the lowest (eV)
1          F1-C2-O5-C6 -174°; C2-O5-C6-N7 89°; O5-C6-N7-C8 70°; C6-N7-C8-C9 -169°    0.000
2          F1-C2-O5-C6 55°; C2-O5-C6-N7 160°; O5-C6-N7-C8 -66°; C6-N7-C8-C9 -18°     0.031
3          F1-C2-O5-C6 -180°; C2-O5-C6-N7 177°; O5-C6-N7-C8 -73°; C6-N7-C8-C9 168°   0.039
4          F1-C2-O5-C6 -179°; C2-O5-C6-N7 -178°; O5-C6-N7-C8 -74°; C6-N7-C8-C9 168°  0.040

FC(F)(F)OCO[C@@H]1CCCNC1

conformer  shape                                                                                         energy above the lowest (eV)
1          F1-C2-O5-C6 -42°; C2-O5-C6-O7 -62°; O5-C6-O7-C8 -69°; C6-O7-C8-C9 -82°; O7 on C8 equatorial   0.000
2          F1-C2-O5-C6 43°; C2-O5-C6-O7 63°; O5-C6-O7-C8 70°; C6-O7-C8-C9 -154°; O7 on C8 equatorial     0.004
3          F1-C2-O5-C6 -180°; C2-O5-C6-O7 131°; O5-C6-O7-C8 -72°; C6-O7-C8-C9 -73°; O7 on C8 equatorial  0.030
4          F1-C2-O5-C6 -69°; C2-O5-C6-O7 -85°; O5-C6-O7-C8 -82°; C6-O7-C8-C9 -173°; O7 on C8 axial       0.055
5          F1-C2-O5-C6 -57°; C2-O5-C6-O7 -167°; O5-C6-O7-C8 87°; C6-O7-C8-C9 74°; O7 on C8 equatorial    0.152

FC(F)(F)OCOC1CCOCC1

conformer  shape                                                                                        energy above the lowest (eV)
1          F1-C2-O5-C6 162°; C2-O5-C6-O7 62°; O5-C6-O7-C8 68°; C6-O7-C8-C9 81°; O7 on C8 equatorial     0.000
2          F1-C2-O5-C6 -68°; C2-O5-C6-O7 75°; O5-C6-O7-C8 71°; C6-O7-C8-C9 -151°; O7 on C8 axial        0.020
3          F1-C2-O5-C6 57°; C2-O5-C6-O7 -87°; O5-C6-O7-C8 -84°; C6-O7-C8-C9 73°; O7 on C8 axial         0.024
4          F1-C2-O5-C6 179°; C2-O5-C6-O7 -131°; O5-C6-O7-C8 71°; C6-O7-C8-C9 71°; O7 on C8 equatorial   0.028
5          F1-C2-O5-C6 -55°; C2-O5-C6-O7 -145°; O5-C6-O7-C8 71°; C6-O7-C8-C9 135°; O7 on C8 equatorial  0.056

FC(F)(F)OCOc1cccc(OC(F)(F)F)c1

conformer  shape                                                                                          energy above the lowest (eV)
1          F1-C2-O5-C6 -177°; C2-O5-C6-O7 -82°; O5-C6-O7-C8 -74°; C6-O7-C8-C9 -167°; C11-C12-O13-C14 93°  0.000
2          F1-C2-O5-C6 -68°; C2-O5-C6-O7 74°; O5-C6-O7-C8 71°; C6-O7-C8-C9 171°; C11-C12-O13-C14 1°       0.018
3          F1-C2-O5-C6 -64°; C2-O5-C6-O7 79°; O5-C6-O7-C8 73°; C6-O7-C8-C9 -10°; C11-C12-O13-C14 -180°    0.018
4          F1-C2-O5-C6 55°; C2-O5-C6-O7 76°; O5-C6-O7-C8 72°; C6-O7-C8-C9 -10°; C11-C12-O13-C14 0°        0.020
5          F1-C2-O5-C6 172°; C2-O5-C6-O7 75°; O5-C6-O7-C8 72°; C6-O7-C8-C9 171°; C11-C12-O13-C14 -178°    0.024

FC(F)(F)OCOc1ccncn1

conformer  shape                                                                     energy above the lowest (eV)
1          F1-C2-O5-C6 70°; C2-O5-C6-O7 -75°; O5-C6-O7-C8 -76°; C6-O7-C8-C9 174°     0.000
2          F1-C2-O5-C6 65°; C2-O5-C6-O7 92°; O5-C6-O7-C8 -179°; C6-O7-C8-C9 179°     0.043
3          F1-C2-O5-C6 -62°; C2-O5-C6-O7 165°; O5-C6-O7-C8 -79°; C6-O7-C8-C9 174°    0.052
4          F1-C2-O5-C6 -60°; C2-O5-C6-O7 -180°; O5-C6-O7-C8 -180°; C6-O7-C8-C9 180°  0.117